## Computed proton affinities (gas phase, 298.15 K, from a machine-learned potential, ±0.5 kcal/mol)

### CSc1ccc(O)nc1

ion formed	atom	proton affinity (kcal/mol)
CSc1ccc(O)[nH+]c1	N	219.4
C[SH+]c1ccc(O)nc1	S	198.3
CSc1ccc([OH2+])nc1	O	178.3

### C=CC1OC1C(F)F

ion formed	atom	proton affinity (kcal/mol)
C=CC1[OH+]C1C(F)F	O	183.5

### CSCCCNC(C)=O

ion formed	atom	proton affinity (kcal/mol)
CSCCCNC(C)=[OH+]	O	221.4
C[SH+]CCCNC(C)=O	S	206.3

### CC(CN)OC(F)(F)F

ion formed	atom	proton affinity (kcal/mol)
CC(C[NH3+])OC(F)(F)F	N	214.5

### N=C(O)CCN

ion formed	atom	proton affinity (kcal/mol)
NCCC(=[NH2+])O	N	228.8
N=C(O)CC[NH3+]	N	226.7

### CS(=O)(=O)c1ccns1

ion formed	atom	proton affinity (kcal/mol)
CS(=O)(=O)c1cc[nH+]s1	N	202.8
CS(=O)(=[OH+])c1ccns1	O	188.4

### OCCC=NCCl

ion formed	atom	proton affinity (kcal/mol)
OCCC=[NH+]CCl	N	220.7